Reaction thermochemistry, calculated (gas phase, 298.15 K, ±0.5 kcal/mol):

reaction                                                                        ΔH (kcal/mol)  Gibbs energy of reaction (kcal/mol)
CC(=O)N(C)CBr + Cl (hydrogen chloride) → CC(=O)N(C)CCl + Br (hydrogen bromide)  2.5            2.4
CC(=O)N(C)CBr + N (ammonia) → CC(=O)N(C)CN + Br (hydrogen bromide)              4.2            4.6